Bond dissociation enthalpies, calculated (gas phase, 298.15 K, from a machine-learned potential, ±2 kJ/mol):

**C=COC(C=CC#N)c1ccc(F)cc1**

bond: radicals formed | bond dissociation enthalpy (kJ/mol)
C-C: [CH]=CC(OC=C)c1ccc(F)cc1 + [C]#N | 556.8
C-F: C=COC(C=CC#N)c1cc[c]cc1 + [F] | 529.5
C-H: C=COC(C=CC#N)c1c[c]c(F)cc1 + [H] | 482.0
C-H: C=COC(C=CC#N)c1[c]cc(F)cc1 + [H] | 476.2
C-H: [CH]=COC(C=CC#N)c1ccc(F)cc1 + [H] | 473.4
C-H: C=COC([C]=CC#N)c1ccc(F)cc1 + [H] | 471.3
C-H: C=[C]OC(C=CC#N)c1ccc(F)cc1 + [H] | 462.2
C-H: C=COC(C=[C]C#N)c1ccc(F)cc1 + [H] | 450.8
C-O: [CH]=C + N#CC=CC([O])c1ccc(F)cc1 | 430.9
C-C: C=CO[CH]c1ccc(F)cc1 + [CH]=CC#N | 378.8
C-C: C=CO[CH]C=CC#N + Fc1cc[c]cc1 | 348.5
C-H: C=CO[C](C=CC#N)c1ccc(F)cc1 + [H] | 314.7
C-O: C=C[O] + N#CC=C[CH]c1ccc(F)cc1 | 174.2

**C=Cc1nccc(C(=O)Cc2nc[nH]c2C(C)(C)C)n1**

C-H: C=Cc1nccc(C(=O)Cc2n[c][nH]c2C(C)(C)C)n1 + [H] | 487.6
C-H: C=Cc1nc[c]c(C(=O)Cc2nc[nH]c2C(C)(C)C)n1 + [H] | 485.6
C-C: [CH]=C + CC(C)(C)c1[nH]cnc1CC(=O)c1ccn[c]n1 | 480.5
C-H: [CH]=Cc1nccc(C(=O)Cc2nc[nH]c2C(C)(C)C)n1 + [H] | 468.5
C-H: C=[C]c1nccc(C(=O)Cc2nc[nH]c2C(C)(C)C)n1 + [H] | 451.8
C-C: C=Cc1nccc(C(=O)Cc2[c][nH]cn2)n1 + C[C](C)C | 451.5
C-H: C=Cc1n[c]cc(C(=O)Cc2nc[nH]c2C(C)(C)C)n1 + [H] | 444.0
C-H: [CH2]C(C)(C)c1[nH]cnc1CC(=O)c1ccnc(C=C)n1 + [H] | 427.3
C-C: [CH2]C(=O)c1ccnc(C=C)n1 + CC(C)(C)c1[c]nc[nH]1 | 422.6
C-C: C=Cc1n[c]ccn1 + CC(C)(C)c1[nH]cnc1C[C]=O | 385.5
N-H: C=Cc1nccc(C(=O)CC2=C(C(C)(C)C)[N]C=N2)n1 + [H] | 378.0
C-H: C=Cc1nccc(C(=O)[CH]c2nc[nH]c2C(C)(C)C)n1 + [H] | 355.5
C-C: C=Cc1nccc([C]=O)n1 + [CH2]c1nc[nH]c1C(C)(C)C | 325.2
C-C: C=Cc1nccc(C(=O)Cc2nc[nH]c2[C](C)C)n1 + [CH3] | 314.6

**CC(C)c1ccc(C#N)nc1**

C-C: CC(C)c1cc[c]nc1 + [C]#N | 530.4
C-H: CC(C)c1c[c]c(C#N)nc1 + [H] | 477.8
C-H: CC(C)c1[c]cc(C#N)nc1 + [H] | 469.3
C-H: CC(C)c1[c]nc(C#N)cc1 + [H] | 448.5
C-C: C[CH]C + N#Cc1cc[c]cn1 | 430.6
C-H: [CH2]C(C)c1ccc(C#N)nc1 + [H] | 425.9
C-H: C[C](C)c1ccc(C#N)nc1 + [H] | 359.1
C-C: [CH3] + C[CH]c1ccc(C#N)nc1 | 317.7

**C=Cc1ccc(C(C)C)s1**

C-C: [CH]=C + CC(C)c1cc[c]s1 | 510.2
C-H: C=Cc1[c]cc(C(C)C)s1 + [H] | 482.7
C-H: C=Cc1c[c]c(C(C)C)s1 + [H] | 482.3
C-H: [CH]=Cc1ccc(C(C)C)s1 + [H] | 467.5
C-C: C=Cc1cc[c]s1 + C[CH]C | 445.1
C-H: [CH2]C(C)c1ccc(C=C)s1 + [H] | 426.5
C-H: C=[C]c1ccc(C(C)C)s1 + [H] | 426.5
C-H: C=Cc1ccc([C](C)C)s1 + [H] | 336.3
C-C: C=Cc1ccc([CH]C)s1 + [CH3] | 298.2

**CC(=O)c1cnc(C(F)(F)F)nc1**

C-F: CC(=O)c1cnc([C](F)F)nc1 + [F] | 483.9
C-H: CC(=O)c1[c]nc(C(F)(F)F)nc1 + [H] | 446.6
C-C: CC(=O)c1cn[c]nc1 + F[C](F)F | 430.6
C-C: C[C]=O + FC(F)(F)c1nc[c]cn1 | 409.8
C-H: [CH2]C(=O)c1cnc(C(F)(F)F)nc1 + [H] | 403.8
C-C: [CH3] + O=[C]c1cnc(C(F)(F)F)nc1 | 362.8

**C#CC(C)CCCO**

C-H: [C]#CC(C)CCCO + [H] | 556.3
C-C: [C]#C + C[CH]CCCO | 519.0
O-H: C#CC(C)CCC[O] + [H] | 439.1
C-H: C#CC([CH2])CCCO + [H] | 429.9
C-H: C#CC(C)[CH]CCO + [H] | 415.9
C-H: C#CC(C)C[CH]CO + [H] | 415.9
C-H: C#CC(C)CC[CH]O + [H] | 396.2
C-O: C#CC(C)CC[CH2] + [OH] | 394.4
C-C: C#CC([CH2])C + [CH2]CO | 380.5
C-C: C#CC(C)C[CH2] + [CH2]O | 362.2
C-H: C#C[C](C)CCCO + [H] | 359.4
C-C: C#C[CH]C + [CH2]CCO | 326.1
C-C: C#C[CH]CCCO + [CH3] | 324.5

**CC(CCc1ccccc1)c1ccccc1**

C-H: CC(CCc1ccccc1)c1cc[c]cc1 + [H] | 472.1
C-H: CC(CCc1cc[c]cc1)c1ccccc1 + [H] | 472.0
C-H: CC(CCc1[c]cccc1)c1ccccc1 + [H] | 471.8
C-H: CC(CCc1c[c]ccc1)c1ccccc1 + [H] | 470.1
C-H: CC(CCc1ccccc1)c1c[c]ccc1 + [H] | 469.9
C-H: CC(CCc1ccccc1)c1[c]cccc1 + [H] | 467.9
C-C: [CH2]CC(C)c1ccccc1 + [c]1ccccc1 | 434.5
C-C: C[CH]CCc1ccccc1 + [c]1ccccc1 | 428.4
C-H: [CH2]C(CCc1ccccc1)c1ccccc1 + [H] | 425.4
C-H: CC([CH]Cc1ccccc1)c1ccccc1 + [H] | 416.0
C-H: CC(C[CH]c1ccccc1)c1ccccc1 + [H] | 369.6
C-H: C[C](CCc1ccccc1)c1ccccc1 + [H] | 365.0
C-C: [CH2]C(C)c1ccccc1 + [CH2]c1ccccc1 | 329.8
C-C: C[CH]c1ccccc1 + [CH2]Cc1ccccc1 | 326.8
C-C: [CH3] + [CH](CCc1ccccc1)c1ccccc1 | 323.4

**CC(F)CBr**

C-F: C[CH]CBr + [F] | 462.0
C-H: [CH2]C(F)CBr + [H] | 433.6
C-H: CC(F)[CH]Br + [H] | 417.4
C-H: C[C](F)CBr + [H] | 394.7
C-C: C[CH]F + [CH2]Br | 378.0
C-C: [CH3] + F[CH]CBr | 375.7
C-Br: [CH2]C(C)F + [Br] | 297.7